Calculated positions (bohr), relaxed molecules. Atoms in the order of the SMILES, hydrogens last

C[Si](C)(C)CN

atom	x (bohr)	y (bohr)	z (bohr)
C1	3.341	-0.973	-2.095
Si2	0.382	-0.520	-0.219
C3	-2.098	-2.793	-1.266
C4	1.067	-0.999	3.216
C5	-0.775	2.807	-0.712
N6	-2.952	3.340	0.936
H7	4.812	0.345	-1.502
H8	3.002	-0.676	-4.107
H9	4.078	-2.883	-1.860
H10	-2.462	-2.615	-3.287
H11	-1.531	-4.741	-0.897
H12	-3.865	-2.434	-0.270
H13	2.484	0.337	3.897
H14	-0.631	-0.772	4.363
H15	1.789	-2.900	3.556
H16	-1.400	2.965	-2.674
H17	0.794	4.148	-0.491
H18	-3.610	5.109	0.644
H19	-2.424	3.256	2.770

COC(CBr)(OC)B(O)O

atom	x (bohr)	y (bohr)	z (bohr)
C1	-1.106	3.469	-2.217
O2	0.043	2.433	-0.019
C3	-0.444	-0.174	0.481
C4	-3.277	-0.480	0.893
Br5	-4.277	-3.919	1.703
O6	0.142	-1.685	-1.624
C7	2.753	-1.719	-2.238
B8	1.304	-0.808	2.923
O9	1.486	-3.157	3.910
O10	2.695	1.057	3.974
H11	-0.066	5.181	-2.659
H12	-3.081	3.955	-1.879
H13	-0.980	2.159	-3.800
H14	-4.302	-0.028	-0.825
H15	-3.911	0.695	2.448
H16	3.871	-2.545	-0.710
H17	2.941	-2.886	-3.914
H18	3.450	0.179	-2.635
H19	0.327	-4.325	3.141
H20	2.428	2.598	3.045

C[S@@](=O)/C=C/OP(=O)(O)O

atom	x (bohr)	y (bohr)	z (bohr)
C1	-3.694	0.439	5.165
S2	-4.614	0.787	1.913
O3	-4.022	3.421	1.183
C4	-2.195	-1.153	0.657
C5	-0.571	-0.116	-0.946
O6	1.244	-1.585	-2.090
P7	3.536	-0.259	-3.505
O8	2.898	1.908	-5.065
O9	4.769	-2.582	-4.887
O10	5.417	0.253	-1.258
H11	-3.796	-1.547	5.693
H12	-5.027	1.537	6.279
H13	-1.786	1.173	5.377
H14	-2.206	-3.141	1.123
H15	-0.626	1.866	-1.454
H16	4.217	-2.703	-6.612
H17	6.457	1.707	-1.582

C4=C5 E: S2 and O6 on opposite sides

CC(=O)CC(=O)CC(=O)NC(C)=O

atom	x (bohr)	y (bohr)	z (bohr)
C1	0.042	1.758	-5.530
C2	-2.113	3.082	-4.241
O3	-3.067	4.989	-5.067
C4	-3.098	1.898	-1.823
C5	-1.254	2.064	0.351
O6	0.806	3.035	0.188
C7	-2.206	1.011	2.847
C8	-0.066	0.400	4.612
O9	0.244	1.447	6.615
N10	1.635	-1.488	3.890
C11	1.691	-2.916	1.705
C12	3.972	-4.601	1.499
O13	0.072	-2.799	0.086
H14	0.446	2.674	-7.322
H15	-0.417	-0.229	-5.825
H16	1.692	1.837	-4.302
H17	-3.496	-0.107	-2.111
H18	-4.850	2.839	-1.280
H19	-3.347	2.456	3.772
H20	-3.366	-0.651	2.503
H21	3.061	-1.703	5.134
H22	3.651	-5.969	0.007
H23	4.359	-5.570	3.271
H24	5.612	-3.452	1.021

CN(/C=C\[SiH3])COc1ccccc1

atom	x (bohr)	y (bohr)	z (bohr)
C1	-5.089	-3.144	1.963
N2	-3.445	-3.054	-0.234
C3	-2.124	-5.243	-0.808
C4	0.212	-5.532	-1.779
Si5	2.964	-3.422	-2.291
C6	-2.378	-0.678	-0.813
O7	-0.328	-0.167	0.877
C8	0.738	2.179	0.767
C9	2.586	2.678	2.580
C10	3.774	5.009	2.619
C11	3.141	6.865	0.860
C12	1.311	6.348	-0.943
C13	0.098	4.008	-1.012
H14	-6.492	-1.648	1.826
H15	-4.044	-2.922	3.729
H16	-6.066	-4.952	1.998
H17	-3.259	-6.911	-0.445
H18	0.641	-7.494	-2.200
H19	4.337	-2.898	0.081
H20	4.692	-4.823	-3.980
H21	2.392	-0.990	-3.535
H22	-3.816	0.783	-0.583
H23	-1.681	-0.689	-2.753
H24	3.057	1.217	3.925
H25	5.204	5.382	4.030
H26	4.067	8.682	0.897
H27	0.809	7.764	-2.326
H28	-1.298	3.646	-2.452

C3=C4 Z: N2 and Si5 on the same side

CC(=O)OOC(=O)CC(C)C

atom	x (bohr)	y (bohr)	z (bohr)
C1	-1.137	7.118	3.819
C2	-1.355	4.878	2.104
O3	-2.720	3.101	2.328
O4	0.363	5.171	0.173
O5	0.315	3.018	-1.465
C6	1.687	1.068	-0.421
O7	2.687	1.173	1.596
C8	1.676	-1.122	-2.227
C9	0.791	-3.544	-0.916
C10	-1.949	-3.304	-0.068
C11	1.133	-5.782	-2.691
H12	0.088	6.589	5.385
H13	-0.324	8.737	2.855
H14	-2.997	7.566	4.555
H15	0.479	-0.693	-3.847
H16	3.614	-1.340	-2.898
H17	1.983	-3.813	0.746
H18	-2.547	-5.007	0.922
H19	-3.185	-3.053	-1.701
H20	-2.229	-1.698	1.191
H21	0.538	-7.529	-1.782
H22	-0.008	-5.537	-4.392
H23	3.098	-5.996	-3.268

N#C[C@@H]1CN([N+](=O)[O-])CCO1

atom	x (bohr)	y (bohr)	z (bohr)
N1	0.781	-5.089	3.422
C2	1.463	-3.129	2.738
C3	2.346	-0.630	1.841
C4	0.212	1.304	1.934
N5	-1.618	0.649	-0.011
N6	-3.831	2.088	0.097
O7	-5.080	2.212	-1.830
O8	-4.362	3.027	2.129
C9	-0.555	0.407	-2.544
C10	1.569	-1.505	-2.419
O11	3.411	-0.809	-0.588
H12	3.856	-0.007	3.091
H13	1.014	3.180	1.599
H14	-0.704	1.276	3.767
H15	0.150	2.234	-3.211
H16	-2.021	-0.251	-3.818
H17	2.556	-1.583	-4.217
H18	0.815	-3.378	-1.978

O=C1[C@@H](Cc2ccccc2)CC[C@H]1[C@H]1CO1

atom	x (bohr)	y (bohr)	z (bohr)
O1	-4.277	2.032	1.671
C2	-3.412	0.403	0.328
C3	-2.892	0.696	-2.496
C4	-1.108	2.951	-2.956
C5	1.482	2.595	-1.836
C6	3.456	1.612	-3.280
C7	5.811	1.146	-2.213
C8	6.231	1.675	0.327
C9	4.293	2.700	1.777
C10	1.940	3.161	0.703
C11	-1.872	-1.897	-3.306
C12	-0.828	-3.118	-0.888
C13	-2.627	-2.235	1.190
C14	-1.586	-2.269	3.819
C15	-3.234	-2.469	6.015
O16	-1.805	-4.606	5.159
H17	-4.686	1.139	-3.412
H18	-2.000	4.623	-2.143
H19	-0.948	3.250	-4.988
H20	3.145	1.209	-5.261
H21	7.315	0.379	-3.361
H22	8.061	1.315	1.161
H23	4.617	3.150	3.744
H24	0.438	3.960	1.837
H25	-3.418	-3.044	-4.043
H26	-0.448	-1.759	-4.784
H27	-0.721	-5.167	-1.013
H28	1.068	-2.403	-0.496
H29	-4.348	-3.385	1.160
H30	0.233	-1.345	4.051
H31	-2.630	-1.689	7.804
H32	-5.254	-2.607	5.725

C3 [C@@H]: H17, C4, C11 clockwise seen from C2